Calculated conformers of O=C(O)[C@H]1C[N@@]1CCl (gas phase, atoms numbered as in the SMILES, hydrogens last, from a machine-learned potential, ±0.1 kcal/mol)

conformer,shape,ΔE (kcal/mol)
1,O1-C2-O3-H9 0°; O1-C2-C4-C5 -21°; C5-N6-C7-Cl8 148°,0.00
2,O1-C2-O3-H9 1°; O1-C2-C4-C5 -28°; C5-N6-C7-Cl8 -92°,0.93
3,O1-C2-O3-H9 -3°; O1-C2-C4-C5 48°; C5-N6-C7-Cl8 27°,2.06
4,O1-C2-O3-H9 3°; O1-C2-C4-C5 153°; C5-N6-C7-Cl8 146°,2.19
5,O1-C2-O3-H9 -1°; O1-C2-C4-C5 -135°; C5-N6-C7-Cl8 -88°,4.80